Reaction energies (calculated, gas phase, 298.15 K, ±2 kJ/mol)

{"reaction": "CSC=S + OO -> CS(=O)C=S + O", "heat_of_reaction_kj_per_mol": -177.6}
{"reaction": "C[Si](C)(C)C=S + ClCl -> C[Si](C)(C=S)CCl + Cl", "heat_of_reaction_kj_per_mol": -105.7}
{"reaction": "Cc1ccc(C=S)cc1 + ClCl -> S=Cc1ccc(CCl)cc1 + Cl", "heat_of_reaction_kj_per_mol": -110.4}
{"reaction": "FC(F)(F)C=S + C -> C=S + CC(F)(F)F", "heat_of_reaction_kj_per_mol": -14.9}
{"reaction": "FC(F)C=S + ClCl -> FC(F)(Cl)C=S + Cl", "heat_of_reaction_kj_per_mol": -116.9}
{"reaction": "FCC=S + C -> CC=S + CF", "heat_of_reaction_kj_per_mol": 9.2}
{"reaction": "Fc1ccc(C=S)cc1 + ClCl -> Fc1ccc(C=S)c(Cl)c1 + Cl", "heat_of_reaction_kj_per_mol": -113.3}
{"reaction": "N#Cc1ccc(C=S)cc1 + ClCl -> N#Cc1ccc(C=S)cc1Cl + Cl", "heat_of_reaction_kj_per_mol": -111.9}
{"reaction": "O=C(O)C=S + C -> CC=S + O=CO", "heat_of_reaction_kj_per_mol": 11.5}
{"reaction": "O=CC=S + C#N -> N#CC(O)C=S", "heat_of_reaction_kj_per_mol": -55.7}
{"reaction": "O=[N+]([O-])C=S + 3 [H][H] -> NC=S + 2 O", "heat_of_reaction_kj_per_mol": -542.2}